Reaction enthalpies from bond strengths (computed, isolated molecules, 298.15 K, bond dissociation enthalpies in kcal/mol, machine-learned potential, ±0.5 kcal/mol):

CC#CCNC(=O)CN + F (hydrogen fluoride) -> CC#CCNC(=O)C(N)F + [H][H] (hydrogen)
Broken: C-H in CC#CCNC(=O)CN 87.1, F-H in F (hydrogen fluoride) 136.3
Formed: C-F in CC#CCNC(=O)C(N)F 104.4, H-H in [H][H] (hydrogen) 104.1
ΔH = 223.4 - 208.5 = 14.9 kcal/mol

CC(=O)C(N)C(=O)NCBr + N (ammonia) -> NN (hydrazine) + CC(=O)CC(=O)NCBr
Broken: N-C in CC(=O)C(N)C(=O)NCBr 79.9, N-H in N (ammonia) 107.2
Formed: N-N in NN (hydrazine) 65.4, C-H in CC(=O)CC(=O)NCBr 91.2
ΔH = 187.1 - 156.6 = 30.5 kcal/mol

CC(=O)C(N)C(=O)NCC(N)=O + CCl (chloromethane) -> CN (methylamine) + CC(=O)C(Cl)C(=O)NCC(N)=O
Broken: N-C in CC(=O)C(N)C(=O)NCC(N)=O 79.8, C-Cl in CCl (chloromethane) 83.6
Formed: N-C in CN (methylamine) 84.2, C-Cl in CC(=O)C(Cl)C(=O)NCC(N)=O 70.9
ΔH = 163.4 - 155.1 = 8.3 kcal/mol

CC(=O)C(N)C(=O)NCC=O + O (water) -> NO (hydroxylamine) + CC(=O)CC(=O)NCC=O
Broken: N-C in CC(=O)C(N)C(=O)NCC=O 80.7, O-H in O (water) 118.6
Formed: N-O in NO (hydroxylamine) 63.6, C-H in CC(=O)CC(=O)NCC=O 91.6
ΔH = 199.3 - 155.2 = 44.1 kcal/mol